## Electron affinities of radicals, calculated (isolated molecules, 298.15 K, ±0.5 kcal/mol)

radical,anion,electron affinity (kcal/mol)
CCCC([O])Cc1ccccc1,CCCC([O-])Cc1ccccc1,52.3